Conformers, calculated (gas phase, atoms numbered as in the SMILES, hydrogens last, machine-learned potential, ±0.1 kcal/mol)

Cc1nnc(CN)c(C)n1

| conformer | shape | ΔE (kcal/mol) |
| --- | --- | --- |
| 1 | N4-C5-C6-N7 106°; C5-C6-N7-H16 -68° | 0.00 |
| 2 | N4-C5-C6-N7 -4°; C5-C6-N7-H16 54° | 0.47 |
| 3 | N4-C5-C6-N7 -93°; C5-C6-N7-H16 58° | 1.23 |

Cc1nnc(CN[C@]23CCC[C@H]2CCCC[C@H]2CCCC[C@H]23)[nH]1

| conformer | shape | ΔE (kcal/mol) |
| --- | --- | --- |
| 1 | N4-C5-C6-N7 148°; C5-C6-N7-C8 162°; C6-N7-C8-C9 156°; C16 on C17 axial; C8 on C22 equatorial | 0.00 |
| 2 | N4-C5-C6-N7 -149°; C5-C6-N7-C8 -158°; C6-N7-C8-C9 -176°; C16 on C17 axial; C8 on C22 equatorial | 1.60 |
| 3 | N4-C5-C6-N7 145°; C5-C6-N7-C8 173°; C6-N7-C8-C9 -72°; C16 on C17 axial; C8 on C22 equatorial | 2.37 |
| 4 | N4-C5-C6-N7 9°; C5-C6-N7-C8 105°; C6-N7-C8-C9 179°; C16 on C17 axial; C8 on C22 equatorial | 3.32 |

Cc1nnc(CN[C@]23CCC[C@H]2CCCC[C@@H]2CCCC[C@H]23)[nH]1

| conformer | shape | ΔE (kcal/mol) |
| --- | --- | --- |
| 1 | N4-C5-C6-N7 -143°; C5-C6-N7-C8 -178°; C6-N7-C8-C9 178°; C16 on C17 equatorial; C8 on C22 equatorial | 0.00 |
| 2 | N4-C5-C6-N7 150°; C5-C6-N7-C8 -103°; C6-N7-C8-C9 176°; C16 on C17 equatorial; C8 on C22 equatorial | 0.80 |
| 3 | N4-C5-C6-N7 151°; C5-C6-N7-C8 164°; C6-N7-C8-C9 166° | 4.39 |
| 4 | N4-C5-C6-N7 -138°; C5-C6-N7-C8 96°; C6-N7-C8-C9 -44°; C16 on C17 equatorial; C8 on C22 equatorial | 5.15 |
| 5 | N4-C5-C6-N7 -95°; C5-C6-N7-C8 -111°; C6-N7-C8-C9 -179°; C16 on C17 equatorial; C8 on C22 equatorial | 5.19 |

Cc1nnc(CNc2nnon2)c(Cl)n1

| conformer | shape | ΔE (kcal/mol) |
| --- | --- | --- |
| 1 | N4-C5-C6-N7 6°; C5-C6-N7-C8 -164°; C6-N7-C8-N9 169° | 0.00 |
| 2 | N4-C5-C6-N7 -14°; C5-C6-N7-C8 -69°; C6-N7-C8-N9 166° | 0.66 |
| 3 | N4-C5-C6-N7 -8°; C5-C6-N7-C8 167°; C6-N7-C8-N9 16° | 1.40 |
| 4 | N4-C5-C6-N7 -101°; C5-C6-N7-C8 -163°; C6-N7-C8-N9 -167° | 2.17 |

Cc1nnc(F)c([Si@](CN)(CCl)CCc2cncc(NO)c2C)n1

| conformer | shape | ΔE (kcal/mol) |
| --- | --- | --- |
| 1 | C5-C7-Si8-C9 -74°; C7-Si8-C9-N10 169°; Si8-C9-N10-H30 64°; C7-Si8-C11-Cl12 -177°; C7-Si8-C13-C14 40° | 0.00 |
| 2 | C5-C7-Si8-C9 169°; C7-Si8-C9-N10 177°; Si8-C9-N10-H30 -76°; C7-Si8-C11-Cl12 52°; C7-Si8-C13-C14 -69° | 0.40 |
| 3 | C5-C7-Si8-C9 174°; C7-Si8-C9-N10 59°; Si8-C9-N10-H30 -66°; C7-Si8-C11-Cl12 -85°; C7-Si8-C13-C14 -63° | 1.01 |
| 4 | C5-C7-Si8-C9 -9°; C7-Si8-C9-N10 -60°; Si8-C9-N10-H30 71°; C7-Si8-C11-Cl12 58°; C7-Si8-C13-C14 -72° | 1.96 |
| 5 | C5-C7-Si8-C9 56°; C7-Si8-C9-N10 54°; Si8-C9-N10-H30 -75°; C7-Si8-C11-Cl12 -178°; C7-Si8-C13-C14 71° | 3.22 |

Cc1nnc(F)n1CNC=O

| conformer | shape | ΔE (kcal/mol) |
| --- | --- | --- |
| 1 | C5-N7-C8-N9 -71°; N7-C8-N9-C10 -85°; C8-N9-C10-O11 -5° | 0.00 |
| 2 | C5-N7-C8-N9 86°; N7-C8-N9-C10 -107°; C8-N9-C10-O11 -4° | 3.04 |
| 3 | C5-N7-C8-N9 -105°; N7-C8-N9-C10 -106°; C8-N9-C10-O11 176° | 3.77 |